# Computed reaction enthalpies from bond strengths (gas phase, 298.15 K, bond dissociation enthalpies in kJ/mol, ±2 kJ/mol)

CS(=O)(=O)c1ncc([N+](=O)[O-])cn1 + N → N[N+](=O)[O-] + CS(=O)(=O)c1ncccn1: ΔH 41.9 kJ/mol
  broken: N-C in CS(=O)(=O)c1ncc([N+](=O)[O-])cn1 290.1, N-H in N 448.6
  formed: N-N in N[N+](=O)[O-] 215.4, C-H in CS(=O)(=O)c1ncccn1 481.4